Calculated reaction enthalpies from bond strengths (isolated molecules, 298.15 K, bond dissociation enthalpies in kJ/mol, machine-learned potential, ±3 kJ/mol)

CC(=O)OCC(=O)c1cccc(OC(C)=O)c1 + OO → CC(=O)OO + CC(=O)OCC(=O)c1cccc(O)c1
Broken: O-C in CC(=O)OCC(=O)c1cccc(OC(C)=O)c1 420.8, O-O in OO 209.5
Formed: O-O in CC(=O)OO 191.6, C-O in CC(=O)OCC(=O)c1cccc(O)c1 469.1
ΔH = 630.3 - 660.7 = -30.4 kJ/mol